# Conformers of O=C(O)[C@@H]1CCC=C[C@H]1Cc1ccccc1 (calculated, isolated molecules, atoms numbered as in the SMILES, hydrogens last, ±0.4 kJ/mol)

conformer: shape, relative energy (kJ/mol)
1: O1-C2-O3-H17 -1°; O1-C2-C4-C5 97°; C8-C9-C10-C11 -65°; C9-C10-C11-C12 108°, 0.00
2: O1-C2-O3-H17 -1°; O1-C2-C4-C5 103°; C8-C9-C10-C11 73°; C9-C10-C11-C12 100°, 2.01
3: O1-C2-O3-H17 2°; O1-C2-C4-C5 82°; C8-C9-C10-C11 -177°; C9-C10-C11-C12 75°, 2.92
4: O1-C2-O3-H17 0°; O1-C2-C4-C5 -12°; C8-C9-C10-C11 -175°; C9-C10-C11-C12 67°, 4.50